Relaxed molecules, calculated positions (bohr). Atoms in the order of the SMILES, hydrogens last

| atom | x (bohr) | y (bohr) | z (bohr) |
| --- | --- | --- | --- |
| C1 | 1.361 | -1.763 | 1.909 |
| C2 | 0.914 | -0.946 | -0.824 |
| C3 | 3.214 | 0.505 | -1.786 |
| C4 | 0.511 | -3.287 | -2.459 |
| C5 | -1.496 | 0.689 | -1.030 |
| C6 | -1.475 | 2.944 | 0.715 |
| O7 | -0.247 | 4.829 | 0.292 |
| C8 | -3.041 | 2.788 | 3.107 |
| Br9 | -6.594 | 2.961 | 2.178 |
| H10 | 2.988 | -3.023 | 2.012 |
| H11 | -0.270 | -2.776 | 2.664 |
| H12 | 1.754 | -0.147 | 3.129 |
| H13 | 3.547 | 2.215 | -0.692 |
| H14 | 2.957 | 1.056 | -3.755 |
| H15 | 4.892 | -0.687 | -1.666 |
| H16 | -1.101 | -4.388 | -1.791 |
| H17 | 0.163 | -2.762 | -4.422 |
| H18 | 2.179 | -4.497 | -2.407 |
| H19 | -1.664 | 1.388 | -2.961 |
| H20 | -3.144 | -0.482 | -0.621 |
| H21 | -2.797 | 1.000 | 4.084 |
| H22 | -2.654 | 4.386 | 4.327 |

SMILES: CC(C)(C)CC(=O)CBr

---

| atom | x (bohr) | y (bohr) | z (bohr) |
| --- | --- | --- | --- |
| C1 | 6.617 | -3.727 | 0.702 |
| C2 | 4.486 | -4.791 | -0.123 |
| O3 | 2.117 | -3.821 | -0.137 |
| C4 | 1.786 | -1.394 | 1.037 |
| C5 | 2.848 | 0.630 | -0.530 |
| C6 | 3.738 | 2.280 | -1.828 |
| C7 | 4.832 | 4.257 | -3.407 |
| C8 | -0.982 | -1.121 | 1.553 |
| C9 | -2.389 | 0.778 | 0.641 |
| N10 | -4.897 | 1.254 | 1.167 |
| C11 | -6.264 | -0.667 | 2.544 |
| C12 | -6.327 | 2.422 | -0.856 |
| H13 | 6.725 | -1.826 | 1.427 |
| H14 | 8.335 | -4.816 | 0.592 |
| H15 | 4.466 | -6.678 | -0.905 |
| H16 | 2.822 | -1.449 | 2.829 |
| H17 | 3.386 | 5.578 | -4.037 |
| H18 | 5.719 | 3.436 | -5.071 |
| H19 | 6.261 | 5.312 | -2.373 |
| H20 | -1.774 | -2.579 | 2.745 |
| H21 | -1.517 | 2.163 | -0.588 |
| H22 | -6.403 | -2.443 | 1.481 |
| H23 | -8.160 | 0.019 | 2.943 |
| H24 | -5.320 | -1.050 | 4.330 |
| H25 | -6.836 | 1.072 | -2.343 |
| H26 | -8.055 | 3.237 | -0.094 |
| H27 | -5.213 | 3.929 | -1.699 |

SMILES: C=CO[C@@H](C#CC)/C=C/N(C)C